Distorted molecules: calculated positions (nm), relaxed positions (nm), forces (kJ/mol/nm, ±9) and work on the way back, half of force times distance (kJ/mol); atoms in the order of the SMILES, hydrogens last

C=CO[C@H](/C=C/c1ccc(C#N)cc1)[N+](=O)[O-]

27
positions, relaxed positions, forces, work
C 0.3077 -0.3936 -0.0397 0.3074 -0.3957 -0.0424 -1019 -884 792 0.0
C 0.1865 -0.4070 0.0084 0.1833 -0.4047 0.0041 -2792 1525 -168 6.6
O 0.0844 -0.2994 0.0020 0.0866 -0.3074 0.0027 761 -4119 1240 17.7
C 0.1216 -0.1848 -0.0493 0.1233 -0.1844 -0.0474 2076 1862 -57 2.1
C 0.0111 -0.0838 -0.0228 0.0134 -0.0872 -0.0239 -1295 -7081 -2929 12.2
C 0.0360 0.0296 0.0212 0.0375 0.0376 0.0171 3230 7089 1852 27.0
C -0.0596 0.1423 0.0421 -0.0633 0.1415 0.0401 -2553 -5595 -3355 10.3
C -0.0205 0.2512 0.0974 -0.0252 0.2587 0.1058 -1208 7029 3697 44.7
C -0.1232 0.3581 0.1316 -0.1169 0.3597 0.1310 1584 -573 -1188 4.9
C -0.2565 0.3474 0.0890 -0.2492 0.3443 0.0895 3869 155 1876 14.4
C -0.3462 0.4507 0.1183 -0.3446 0.4484 0.1144 8586 -9555 -2090 21.9
N -0.4200 0.5259 0.1318 -0.4216 0.5325 0.1346 -9785 10235 2022 44.4
C -0.2864 0.2286 0.0320 -0.2886 0.2280 0.0226 -2001 -3530 -3290 18.7
C -0.1990 0.1257 -0.0079 -0.1962 0.1280 -0.0019 1942 2537 2843 14.2
N 0.1457 -0.2007 -0.2080 0.1437 -0.1943 -0.2002 -1770 584 3832 18.6
O 0.0643 -0.2717 -0.2628 0.0695 -0.2676 -0.2621 717 35 -1258 1.5
O 0.2301 -0.1234 -0.2433 0.2311 -0.1228 -0.2465 884 184 -2169 4.0
H 0.3488 -0.3121 -0.0842 0.3483 -0.3082 -0.0906 691 2299 -1048 7.7
H 0.3715 -0.4743 -0.0328 0.3712 -0.4820 -0.0328 1079 -1661 212 6.2
H 0.1387 -0.4977 0.0477 0.1439 -0.4941 0.0498 416 689 -118 2.2
H 0.2259 -0.1501 -0.0118 0.2198 -0.1499 -0.0108 -1625 -287 -704 4.6
H -0.0885 -0.1308 -0.0463 -0.0861 -0.1247 -0.0439 905 858 359 4.1
H 0.1495 0.0608 0.0346 0.1402 0.0667 0.0368 -2294 -669 -77 8.6
H 0.0788 0.2756 0.1351 0.0774 0.2706 0.1378 -112 -500 -276 1.0
H -0.0912 0.4534 0.1758 -0.0868 0.4500 0.1820 71 -620 -49 1.1
H -0.3880 0.2133 -0.0042 -0.3909 0.2174 -0.0102 -37 143 231 -0.3
H -0.2285 0.0359 -0.0573 -0.2275 0.0395 -0.0554 -322 -151 -182 -0.6

Sum of the work: 297.6 kJ/mol. Energy above the relaxed shape: 294.9 kJ/mol

CS(=O)(=O)c1ccc(CO)cc1

22
positions, relaxed positions, forces, work
C -0.2610 0.1207 -0.1940 -0.2639 0.1196 -0.1948 -1122 -610 -808 2.3
S -0.1734 -0.0330 -0.2143 -0.1749 -0.0323 -0.2108 -2713 412 4643 10.3
O -0.1105 -0.0315 -0.3366 -0.1057 -0.0291 -0.3363 1974 -138 -3696 4.0
O -0.2681 -0.1349 -0.1763 -0.2654 -0.1389 -0.1797 518 92 -395 1.2
C -0.0536 -0.0203 -0.0840 -0.0548 -0.0232 -0.0819 -729 -729 -518 1.0
C -0.0875 -0.0694 0.0409 -0.0869 -0.0712 0.0448 67 -191 150 0.5
C 0.0062 -0.0636 0.1418 0.0077 -0.0635 0.1461 554 -228 2431 5.6
C 0.1340 -0.0097 0.1245 0.1336 -0.0089 0.1212 -286 723 -2765 4.9
C 0.2388 0.0047 0.2305 0.2355 0.0012 0.2320 -1958 -3270 165 9.1
O 0.2269 -0.1066 0.3225 0.2277 -0.1048 0.3254 -481 3847 1856 6.0
C 0.1628 0.0356 -0.0082 0.1643 0.0374 -0.0067 947 352 706 1.6
C 0.0712 0.0300 -0.1128 0.0704 0.0310 -0.1088 -133 -318 1853 3.6
H -0.3394 0.1168 -0.2739 -0.3393 0.1181 -0.2732 588 134 672 0.4
H -0.1958 0.2034 -0.2106 -0.1954 0.2027 -0.2091 478 525 -134 -0.2
H -0.3084 0.1265 -0.0961 -0.3108 0.1230 -0.0968 129 -159 -97 0.2
H -0.1821 -0.1179 0.0596 -0.1839 -0.1157 0.0619 -96 150 -174 0.1
H -0.0158 -0.0999 0.2457 -0.0149 -0.1011 0.2448 -41 213 -1190 0.4
H 0.2206 0.0883 0.2869 0.2179 0.0919 0.2897 -293 1953 1349 5.8
H 0.3342 0.0072 0.1898 0.3356 0.0088 0.1887 1713 178 -848 1.8
H 0.2442 -0.1838 0.2799 0.2469 -0.1867 0.2792 759 -3105 -1943 6.2
H 0.2620 0.0803 -0.0267 0.2628 0.0774 -0.0269 -499 -340 38 0.3
H 0.0896 0.0613 -0.2105 0.0937 0.0643 -0.2089 621 508 -1296 1.0

Sum of the work: 65.8 kJ/mol. Energy above the relaxed shape: 63.8 kJ/mol